Relaxed molecules: computed positions (Å); atoms in no particular order

atom x y z
C1 0.529 -0.879 1.386
H2 0.202 -1.132 2.382
N3 -0.092 2.502 -1.916
C4 -0.425 -0.666 -1.001
N5 -0.503 1.445 -1.858
H6 0.613 -0.838 -1.301
C7 0.618 0.575 1.017
C8 -0.479 -0.280 0.448
N9 -1.044 0.338 -1.891
H10 1.416 0.873 0.352
H11 -0.982 -1.580 -1.185
H12 0.355 1.308 1.763
H13 1.265 -1.548 0.966
H14 -1.473 -0.119 0.839

Bonds of each atom but hydrogen, with their lengths:
C1: H2 1.078, C7 1.503, C8 1.502, H13 1.080
N3: N5 1.136
C4: H6 1.094, C8 1.501, N9 1.478, H11 1.086
N5: N3 1.136, N9 1.233
C7: C1 1.503, C8 1.503, H10 1.081, H12 1.078
C8: C1 1.502, C4 1.501, C7 1.503, H14 1.080
N9: C4 1.478, N5 1.233

Double bonds: N3=N5, N5=N9

SMILES: [N-]=[N+]=NCC1CC1

Atoms in the order of the SMILES: N3, N5, N9, C4, C8, C7, C1

atom x y z
H1 -3.297 1.247 -0.327
O2 1.215 -0.924 -1.223
H3 -2.386 2.621 -1.098
H4 -0.281 1.292 -1.010
O5 1.905 -1.692 0.794
C6 -2.361 1.777 -0.427
C7 1.000 -1.188 -0.072
H8 -2.115 -0.755 0.360
C9 -1.467 1.851 0.777
H10 3.181 -2.087 -0.773
H11 -1.246 -1.022 -1.170
H12 -0.893 2.751 0.929
H13 -1.802 1.365 1.681
C14 -1.223 -0.509 -0.211
C15 3.201 -1.813 0.275
C16 -1.094 0.968 -0.377
Cl17 4.093 -0.280 0.400
O18 -0.144 -1.063 0.578
H19 3.713 -2.538 0.892

Bonds of each atom but hydrogen, with their lengths:
O2: C7 1.200
O5: C7 1.350, C15 1.401
C6: H1 1.080, H3 1.079, C9 1.501, C16 1.504
C7: O2 1.200, O5 1.350, O18 1.322
C9: C6 1.501, H12 1.078, H13 1.080, C16 1.500
C14: H8 1.087, H11 1.088, C16 1.492, O18 1.447
C15: O5 1.401, H10 1.083, Cl17 1.778, H19 1.081
C16: H4 1.080, C6 1.504, C9 1.500, C14 1.492
Cl17: C15 1.778
O18: C7 1.322, C14 1.447

Double bond: O2=C7

SMILES: O=C(OCCl)OCC1CC1

Atoms in the order of the SMILES: O2, C7, O5, C15, Cl17, O18, C14, C16, C6, C9

atom x y z
C1 0.867 -0.740 0.213
N2 0.898 1.256 -3.345
C3 0.698 2.017 -2.117
H4 1.225 2.967 -2.205
H5 0.493 1.741 -4.133
H6 -0.358 -2.210 -0.719
C7 -2.141 -0.057 0.751
O8 0.529 0.058 -0.818
N9 1.810 -0.417 1.003
H10 0.421 0.367 -3.268
C11 -0.033 -1.932 0.283
H12 1.209 1.841 -0.023
H13 2.330 1.021 -1.121
C14 1.284 1.270 -0.948
H15 -2.418 -0.099 -0.301
H16 -0.133 -0.390 2.824
C17 -0.829 -1.224 2.920
P18 -1.569 -1.709 1.312
H19 1.925 -1.135 1.710
H20 0.503 -2.778 0.712
H21 -1.635 -0.937 3.594
H22 -0.353 2.240 -1.898
H23 -3.027 0.209 1.327
H24 -1.383 0.715 0.885
H25 -0.314 -2.076 3.363

Bonds of each atom but hydrogen, with their lengths:
C1: O8 1.347, N9 1.272, C11 1.495
N2: C3 1.458, H5 1.010, H10 1.012
C3: N2 1.458, H4 1.090, C14 1.506, H22 1.096
C7: H15 1.089, P18 1.836, H23 1.090, H24 1.090
O8: C1 1.347, C14 1.434
N9: C1 1.272, H19 1.014
C11: C1 1.495, H6 1.089, P18 1.862, H20 1.090
C14: C3 1.506, O8 1.434, H12 1.090, H13 1.089
C17: H16 1.090, P18 1.835, H21 1.089, H25 1.090
P18: C7 1.836, C11 1.862, C17 1.835

Double bond: C1=N9

SMILES: CP(C)CC(=N)OCCN

Atoms in the order of the SMILES: C17, P18, C7, C11, C1, N9, O8, C14, C3, N2